Geometry (computed, isolated molecules, Å, at the energy minimum):

15
C4H7F3S
C 1.508 -0.444 -0.475
S -1.645 2.055 0.460
F 1.681 -1.434 -1.359
H 0.138 0.873 1.557
H -0.674 -1.472 0.933
F 1.922 -0.902 0.715
C -0.855 -1.129 -0.086
C -0.051 1.199 0.536
H -1.890 -0.807 -0.167
C 0.071 0.027 -0.436
F 2.344 0.542 -0.827
H 0.681 1.967 0.294
H -0.709 -1.967 -0.763
H -2.374 1.110 1.062
H -0.147 0.383 -1.444
SMILES: C[C@@H](CS)C(F)(F)F

20
C5H13NS
H -1.509 -1.762 -0.630
C -1.698 -1.034 0.174
H -0.297 1.700 -1.126
H 2.391 0.645 1.155
H 0.520 -0.926 1.317
H -1.982 1.200 -1.169
N -0.800 0.104 0.139
H 2.276 -1.373 -0.312
C 1.316 -1.004 -0.673
H -0.760 0.224 -1.996
C 0.582 -0.268 0.448
H -1.606 -1.545 1.131
H 1.509 -0.347 -1.521
H -0.572 1.679 1.896
H -2.724 -0.684 0.069
H 0.743 -1.860 -1.030
C 1.387 0.957 0.872
C -0.958 0.836 -1.105
H 1.487 1.659 0.044
S 0.694 1.800 2.316
SMILES: C[C@@H](CS)N(C)C

19
C4H10O3S2
O -1.078 -1.824 -0.998
C -0.053 1.203 -1.505
H 1.546 1.587 1.559
C -0.755 -2.348 1.522
S 1.191 0.377 -2.527
H 0.735 -0.861 -2.308
H -1.565 -3.072 1.485
H -0.730 -1.843 2.482
H -0.697 1.543 0.499
H 2.301 1.242 -0.009
O 0.217 -0.301 0.423
H 0.193 -2.827 1.298
O -2.224 -0.377 0.628
C 0.162 1.094 -0.002
C 1.451 1.709 0.483
H -1.038 0.834 -1.779
S -1.093 -1.169 0.269
H 1.450 2.773 0.251
H -0.011 2.259 -1.772
SMILES: C[C@@H](CS)OS(C)(=O)=O